## Conformers (calculated, isolated molecules, atoms numbered as in the SMILES, hydrogens last, ±0.004 eV)

### CC(C)(C)/C=C\CB(O)O

conformer  shape                                                                                      relative energy (eV)
1          C1-C2-C5-C6 173°; C5-C6-C7-B8 -95°; C6-C7-B8-O9 10°; C7-B8-O9-H24 1°; C7-B8-O10-H25 -179°  0.000
2          C1-C2-C5-C6 68°; C5-C6-C7-B8 96°; C6-C7-B8-O9 169°; C7-B8-O9-H24 -1°; C7-B8-O10-H25 0°     0.093

### C[C@@H]1O[C@@H]1[C@@H]1CO1

conformer  shape              relative energy (eV)
1          O3-C4-C5-C6 34°    0.000
2          O3-C4-C5-C6 -128°  0.054

### C[C@@H]1O[C@@H]1[C@H]1CO1

conformer  shape             relative energy (eV)
1          O3-C4-C5-C6 112°  0.000
2          O3-C4-C5-C6 3°    0.020

### C[C@@H](C/C=N\c1ccccc1)[C@@H]1[C@H](CO)CC[C@H]2CCCN[C@H]21

conformer  shape                                                                                             relative energy (eV)
1          C1-C2-C3-C4 -147°; C2-C3-C4-N5 -136°; C4-N5-C6-C7 -64°; C1-C2-C12-C13 -47°; C12-C13-C14-O15 -57°  0.000
2          C1-C2-C3-C4 62°; C2-C3-C4-N5 119°; C4-N5-C6-C7 71°; C1-C2-C12-C13 108°; C12-C13-C14-O15 179°      0.051
3          C1-C2-C3-C4 -55°; C2-C3-C4-N5 116°; C4-N5-C6-C7 77°; C1-C2-C12-C13 82°; C12-C13-C14-O15 160°      0.069
4          C1-C2-C3-C4 177°; C2-C3-C4-N5 80°; C4-N5-C6-C7 80°; C1-C2-C12-C13 93°; C12-C13-C14-O15 179°       0.072
5          C1-C2-C3-C4 -71°; C2-C3-C4-N5 122°; C4-N5-C6-C7 -100°; C1-C2-C12-C13 -53°; C12-C13-C14-O15 -174°  0.116